# Computed heats of reaction (isolated molecules, 298.15 K, ±0.017 to 0.05 eV)

reaction                                                                                                 type                                                ΔH (eV)
CNC(=O)c1cccc(O)c1 + water, O → methylamine, CN + O=C(O)c1cccc(O)c1                                      hydrolysis of the C(=O)-N bond                      0.258
CNC(=O)c1cccc(O)c1 + nitric acid, O[N+](=O)[O-] → CNC(=O)c1cccc(O)c1[N+](=O)[O-] + water, O              nitration of the aromatic ring with nitric acid     -1.183
CC#CC(O)CCC(=O)O + methylamine, CN → CC#CC(O)CCC(=O)NC + water, O                                        condensation of the acid with methylamine           -0.292
CC#CC(O)CCC(=O)O + chlorine, ClCl → CC#CC(O)(Cl)CCC(=O)O + hydrogen chloride, Cl                         chlorination of a saturated carbon                  -1.381
O=C(O)CC=C(C1CC1)[N+](=O)[O-] + hydrogen bromide, Br → O=C(O)CCC(Br)(C1CC1)[N+](=O)[O-]                  addition of hydrogen bromide to the C=C bond        -0.590
O=C(O)CC=C(C1CC1)[N+](=O)[O-] + methanol, CO → COC(=O)CC=C(C1CC1)[N+](=O)[O-] + water, O                 esterification with methanol                        -0.221
O=C(O)C(CCO)C(=O)O + methylamine, CN → CNC(=O)C(CCO)C(=O)O + water, O                                    condensation of the acid with methylamine           -0.492
O=C(O)C(CCO)C(=O)O → O=C(O)CCCO + carbon dioxide, O=C=O                                                  loss of carbon dioxide                              -0.400
COC(=O)c1cc(Br)cc(C=O)n1 + hydrogen cyanide, C#N → COC(=O)c1cc(Br)cc(C(O)C#N)n1                          addition of hydrogen cyanide to the carbonyl group  -0.529
COC(=O)c1cc(Br)cc(C=O)n1 + chlorine, ClCl → O=Cc1cc(Br)cc(C(=O)OCCl)n1 + hydrogen chloride, Cl           chlorination of a saturated carbon                  -1.191
CC(O)CCl + methane, C → ethane, CC + OCCCl                                                               exchange of groups with methane                     0.308
CC(O)CCl → C=CCCl + water, O                                                                             loss of water                                       0.634
FC(F)(F)C1CNC2CNOC2C1 + chlorine, ClCl → FC(F)(F)C1CNC2CNOC2(Cl)C1 + hydrogen chloride, Cl               chlorination of a saturated carbon                  -1.553
FC(F)(F)C1CNC2CNOC2C1 + methane, C → CC1CNC2CNOC2C1 + fluoroform, FC(F)F                                 exchange of groups with methane                     0.300
C=CC(N=C=O)C1CO1 + methane, C → ethylene, C=C + CC(N=C=O)C1CO1                                           exchange of groups with methane                     0.179
C=CC(N=C=O)C1CO1 + water, O → C=CC(N=C=O)C(O)CO                                                          opening of the epoxide with water                   -1.000
CC(C)C(N)C(=O)NCCN + chlorine, ClCl → CC(C)(Cl)C(N)C(=O)NCCN + hydrogen chloride, Cl                     chlorination of a saturated carbon                  -1.422
CC(C)C(N)C(=O)NCCN + methane, C → ethylamine, CCN + CNC(=O)C(N)C(C)C                                     exchange of groups with methane                     0.239
COC(=O)CC(=O)C(=O)O + methylamine, CN → CN=C(CC(=O)OC)C(=O)O + water, O                                  imine formation with methylamine                    -0.317
COC(=O)CC(=O)C(=O)O + methane, C → acetic acid, CC(=O)O + COC(=O)CC=O                                    exchange of groups with methane                     0.110
O=C1OC(O)CC1Br + chlorine, ClCl → O=C1OC(O)CC1(Cl)Br + hydrogen chloride, Cl                             chlorination of a saturated carbon                  -1.029
O=C1OC(O)CC1Br + ammonia, N → NC1CC(O)OC1=O + hydrogen bromide, Br                                       exchange of bromine for amino                       -0.017
CCCOc1cccc(Cc2ccccc2)c1 + chlorine, ClCl → CCCOc1cccc(Cc2cccc(Cl)c2)c1 + hydrogen chloride, Cl           chlorination of the aromatic ring                   -1.288
CCCOc1cccc(Cc2ccccc2)c1 + nitric acid, O[N+](=O)[O-] → CCCOc1cccc(Cc2ccc([N+](=O)[O-])cc2)c1 + water, O  nitration of the aromatic ring with nitric acid     -1.343